# Calculated isomers (gas phase, 298.15 K)

## C9H10O4 (±1 kJ/mol)

{"isomer": "O=C(O)C/C=C(/O)Cc1ccco1", "delta_h_relative_to_the_lowest_isomer_listed_kj_per_mol": 15.6}
{"isomer": "O=C(O)C/C=C(\\O)Cc1ccco1", "delta_h_relative_to_the_lowest_isomer_listed_kj_per_mol": 0.0}

## C9H11N5O2S (±3 kJ/mol)

{"isomer": "CN(C#Cc1nnsn1)[C@@H]1CC[C@@H]([N+](=O)[O-])C1", "delta_h_relative_to_the_lowest_isomer_listed_kj_per_mol": 424.0}
{"isomer": "CN(C)c1ncc(S(C)(=O)=O)c2nncnc12", "delta_h_relative_to_the_lowest_isomer_listed_kj_per_mol": 87.3}
{"isomer": "O=S(=O)(NCNc1cnn[nH]1)c1ccccc1", "delta_h_relative_to_the_lowest_isomer_listed_kj_per_mol": 48.0}
{"isomer": "NCc1cn[nH]c1S(=O)(=O)Nc1cccnc1", "delta_h_relative_to_the_lowest_isomer_listed_kj_per_mol": 0.0}